**Computed bond strengths (gas phase, 298.15 K, from a machine-learned potential, ±2 kJ/mol)**

**C=CCCC(CC=O)C(C)(C)C**

| bond | radicals formed | bond dissociation enthalpy (kJ/mol) |
| --- | --- | --- |
| C-C | allyl radical, [CH2]C=C + [CH2]C(CC=O)C(C)(C)C | 308 |
| C-C | C=CCC[CH]C(C)(C)C + [CH2]C=O | 330 |
| C-C | C=CCC[CH]CC=O + tert-butyl radical, C[C](C)C | 341 |
| C-C | [CH2]C(CCC=C)C(C)(C)C + formyl radical, [CH]=O | 343 |
| C-H | C=C[CH]CC(CC=O)C(C)(C)C + hydrogen atom, [H] | 352 |
| C-C | C=CCCC(CC=O)[C](C)C + methyl radical, [CH3] | 355 |
| C-C | [CH2]CC=C + CC(C)(C)[CH]CC=O | 358 |
| C-H | C=CCCC([CH]C=O)C(C)(C)C + hydrogen atom, [H] | 370 |
| C-H | C=CCCC(C[C]=O)C(C)(C)C + hydrogen atom, [H] | 373 |
| C-H | C=CCC[C](CC=O)C(C)(C)C + hydrogen atom, [H] | 399 |
| C-H | C=CC[CH]C(CC=O)C(C)(C)C + hydrogen atom, [H] | 406 |
| C-C | vinyl radical, [CH]=C + [CH2]CC(CC=O)C(C)(C)C | 417 |
| C-H | [CH2]C(C)(C)C(CC=O)CCC=C + hydrogen atom, [H] | 426 |
| C-H | C=[C]CCC(CC=O)C(C)(C)C + hydrogen atom, [H] | 449 |
| C-H | [CH]=CCCC(CC=O)C(C)(C)C + hydrogen atom, [H] | 466 |

**CCC(=O)OCC(C)C**

| bond | radicals formed | bond dissociation enthalpy (kJ/mol) |
| --- | --- | --- |
| C-C | methyl radical, [CH3] + [CH2]C(=O)OCC(C)C | 362 |
| C-C | [CH2]OC(=O)CC + isopropyl radical, C[CH]C | 369 |
| C-C | C[CH]COC(=O)CC + methyl radical, [CH3] | 373 |
| C-O | CCC([O])=O + [CH2]C(C)C | 377 |
| C-C | ethyl radical, [CH2]C + CC(C)CO[C]=O | 389 |
| C-H | C[CH]C(=O)OCC(C)C + hydrogen atom, [H] | 391 |
| C-H | CCC(=O)OC[C](C)C + hydrogen atom, [H] | 406 |
| C-H | CCC(=O)O[CH]C(C)C + hydrogen atom, [H] | 411 |
| C-O | CC[C]=O + CC(C)C[O] | 418 |
| C-H | [CH2]CC(=O)OCC(C)C + hydrogen atom, [H] | 426 |
| C-H | [CH2]C(C)COC(=O)CC + hydrogen atom, [H] | 426 |

**FC(F)C(=S)CCl**

| bond | radicals formed | bond dissociation enthalpy (kJ/mol) |
| --- | --- | --- |
| C-Cl | [CH2]C(=S)C(F)F + chlorine atom, [Cl] | 254 |
| C-H | FC(F)C(=S)[CH]Cl + hydrogen atom, [H] | 327 |
| C-H | F[C](F)C(=S)CCl + hydrogen atom, [H] | 336 |
| C-C | FC(F)[C]=S + [CH2]Cl | 341 |
| C-C | F[CH]F + S=[C]CCl | 349 |
| C-F | fluorine atom, [F] + F[CH]C(=S)CCl | 396 |

**CC#Cc1cc(CC)no1**

| bond | radicals formed | bond dissociation enthalpy (kJ/mol) |
| --- | --- | --- |
| C-C | [CH2]c1cc(C#CC)on1 + methyl radical, [CH3] | 339 |
| C-H | [CH2]C#Cc1cc(CC)no1 + hydrogen atom, [H] | 371 |
| C-H | CC#Cc1cc([CH]C)no1 + hydrogen atom, [H] | 377 |
| C-H | [CH2]Cc1cc(C#CC)on1 + hydrogen atom, [H] | 426 |
| C-C | CC#Cc1c[c]no1 + ethyl radical, [CH2]C | 454 |
| C-H | CC#Cc1[c]c(CC)no1 + hydrogen atom, [H] | 507 |
| C-C | methyl radical, [CH3] + [C]#Cc1cc(CC)no1 | 522 |
| C-C | [C]#CC + CCc1c[c]on1 | 605 |

**C=CN1CCN(CO)CC1**

| bond | radicals formed | bond dissociation enthalpy (kJ/mol) |
| --- | --- | --- |
| C-N | C=CN1CC[N]CC1 + [CH2]O | 318 |
| C-O | [CH2]N1CCN(C=C)CC1 + hydroxyl radical, [OH] | 351 |
| C-H | C=CN1[CH]CN(CO)CC1 + hydrogen atom, [H] | 360 |
| C-H | C=CN1CCN([CH]O)CC1 + hydrogen atom, [H] | 365 |
| C-H | C=CN1C[CH]N(CO)CC1 + hydrogen atom, [H] | 378 |
| C-N | vinyl radical, [CH]=C + OCN1CC[N]CC1 | 379 |
| O-H | C=CN1CCN(C[O])CC1 + hydrogen atom, [H] | 411 |
| C-H | C=[C]N1CCN(CO)CC1 + hydrogen atom, [H] | 420 |
| C-H | [CH]=CN1CCN(CO)CC1 + hydrogen atom, [H] | 442 |

**COC(=O)c1nc(CN)cs1**

| bond | radicals formed | bond dissociation enthalpy (kJ/mol) |
| --- | --- | --- |
| C-N | [CH2]c1csc(C(=O)OC)n1 + amino radical, [NH2] | 315 |
| C-H | COC(=O)c1nc([CH]N)cs1 + hydrogen atom, [H] | 336 |
| C-O | methyl radical, [CH3] + NCc1csc(C([O])=O)n1 | 373 |
| C-H | [CH2]OC(=O)c1nc(CN)cs1 + hydrogen atom, [H] | 416 |
| C-C | COC(=O)c1n[c]cs1 + [CH2]N | 416 |
| C-O | methoxy radical, C[O] + NCc1csc([C]=O)n1 | 418 |
| N-H | COC(=O)c1nc(C[NH])cs1 + hydrogen atom, [H] | 422 |
| C-C | CO[C]=O + NCc1cs[c]n1 | 433 |
| C-H | COC(=O)c1nc(CN)[c]s1 + hydrogen atom, [H] | 495 |